Proton affinities of N#Cc1cncc([N+](=O)[O-])c1, calculated (isolated molecules, 298.15 K, ±2 kJ/mol)

{"ion_formed": "N#Cc1c[nH+]cc([N+](=O)[O-])c1", "atom": "N", "proton_affinity_kj_per_mol": 822}
{"ion_formed": "[NH+]#Cc1cncc([N+](=O)[O-])c1", "atom": "N", "proton_affinity_kj_per_mol": 753}